# Conformers, calculated (isolated molecules, atoms numbered as in the SMILES, hydrogens last, from a machine-learned potential, ±0.1 kcal/mol)

## OCCC1=CCC[C@H]1OC(F)(F)F

{"conformer": "1", "shape": "H14-O1-C2-C3 49°; O1-C2-C3-C4 -63°; C2-C3-C4-C5 105°; C7-C8-O9-C10 -101°; C8-O9-C10-F11 -64°", "relative_energy_kcal_per_mol": 0.00}
{"conformer": "2", "shape": "H14-O1-C2-C3 -54°; O1-C2-C3-C4 67°; C2-C3-C4-C5 12°; C7-C8-O9-C10 -90°; C8-O9-C10-F11 176°", "relative_energy_kcal_per_mol": 0.82}
{"conformer": "3", "shape": "H14-O1-C2-C3 48°; O1-C2-C3-C4 -67°; C2-C3-C4-C5 -13°; C7-C8-O9-C10 -101°; C8-O9-C10-F11 56°", "relative_energy_kcal_per_mol": 0.86}
{"conformer": "4", "shape": "H14-O1-C2-C3 49°; O1-C2-C3-C4 -77°; C2-C3-C4-C5 -90°; C7-C8-O9-C10 -93°; C8-O9-C10-F11 176°; hydrogen bond O1-H···O9 2.02 Å", "relative_energy_kcal_per_mol": 0.95}
{"conformer": "5", "shape": "H14-O1-C2-C3 -175°; O1-C2-C3-C4 -179°; C2-C3-C4-C5 118°; C7-C8-O9-C10 -90°; C8-O9-C10-F11 -63°", "relative_energy_kcal_per_mol": 1.14}

## OCCC1=CCC[C@H]1c1ccc(F)cc1

{"conformer": "1", "shape": "H16-O1-C2-C3 -56°; O1-C2-C3-C4 61°; C2-C3-C4-C5 -97°; C7-C8-C9-C10 -124°", "relative_energy_kcal_per_mol": 0.00}
{"conformer": "2", "shape": "H16-O1-C2-C3 -53°; O1-C2-C3-C4 -54°; C2-C3-C4-C5 123°; C7-C8-C9-C10 -113°", "relative_energy_kcal_per_mol": 0.25}
{"conformer": "3", "shape": "H16-O1-C2-C3 -52°; O1-C2-C3-C4 66°; C2-C3-C4-C5 12°; C7-C8-C9-C10 -116°", "relative_energy_kcal_per_mol": 0.29}
{"conformer": "4", "shape": "H16-O1-C2-C3 57°; O1-C2-C3-C4 68°; C2-C3-C4-C5 127°; C7-C8-C9-C10 -119°", "relative_energy_kcal_per_mol": 0.74}
{"conformer": "5", "shape": "H16-O1-C2-C3 -180°; O1-C2-C3-C4 -180°; C2-C3-C4-C5 -1°; C7-C8-C9-C10 -116°", "relative_energy_kcal_per_mol": 1.21}